Proton affinities, computed (gas phase, 298.15 K, from a machine-learned potential, ±0.6 kcal/mol)

C=CC=C(C(=O)C#CC)C(C)(C)C

ion formed: atom, proton affinity (kcal/mol)
C=CC=C(C(=[OH+])C#CC)C(C)(C)C: O, 212.0

CP(CN(N)CCO)c1cccc(C(F)F)c1

C[PH+](CN(N)CCO)c1cccc(C(F)F)c1: P, 234.2
CP(C[NH+](N)CCO)c1cccc(C(F)F)c1: N, 230.5
CP(CN([NH3+])CCO)c1cccc(C(F)F)c1: N, 228.2

CN(C)c1cc(F)ccn1

CN(C)c1cc(F)cc[nH+]1: N, 229.0
C[NH+](C)c1cc(F)ccn1: N, 218.5

CP(C)C=CC(=O)O

C[PH+](C)C=CC(=O)O: P, 228.6
CP(C)C=CC(O)=[OH+]: O, 207.8

CC1CCN(S(C)(=O)=O)C(=O)C1

CC1CCN(S(C)(=O)=O)C(=[OH+])C1: O, 213.1

CC(C)(C)c1cccc2cc(CN)[nH]c12

CC(C)(C)c1cccc2cc(C[NH3+])[nH]c12: N, 217.9

CC(=O)ON1CCC(C#N)C1

CC(=O)O[NH+]1CCC(C#N)C1: N, 213.6
CC(=[OH+])ON1CCC(C#N)C1: O, 205.0
CC(=O)ON1CCC(C#[NH+])C1: N, 192.3
CC(=O)[OH+]N1CCC(C#N)C1: O, 181.9

CC(=O)NC(O)C(=O)OCC(N)=O

CC(=[OH+])NC(O)C(=O)OCC(N)=O: O, 221.4
CC(=O)NC(O)C(=O)OCC(N)=[OH+]: O, 217.0